Distorted molecules: calculated positions (nm), relaxed positions (nm), forces (kJ/mol/nm, ±9) and work on the way back, half of force times distance (kJ/mol); atoms in the order of the SMILES, hydrogens last

C=C/C=C(/C(C)C)C1CC1:

{"atoms": ["C", "C", "C", "C", "C", "C", "C", "C", "C", "C", "H", "H", "H", "H", "H", "H", "H", "H", "H", "H", "H", "H", "H", "H", "H", "H"],
 "positions": [[0.048, -0.3614, 0.0406], [0.0201, -0.2364, 0.0715], [0.0355, -0.1238, -0.0293], [0.0027, 0.0053, -0.0074], [0.0314, 0.1071, -0.1074], [0.0762, 0.0629, -0.243], [0.1346, 0.2107, -0.0529], [-0.0508, 0.0511, 0.1259], [-0.1772, 0.1337, 0.1312], [-0.1731, -0.0081, 0.1786], [0.0937, -0.387, -0.0607], [0.0386, -0.4368, 0.1137], [-0.0217, -0.2185, 0.1702], [0.0775, -0.1587, -0.1209], [-0.0628, 0.1662, -0.1234], [0.1769, 0.0121, -0.2374], [0.0077, -0.0083, -0.2862], [0.0861, 0.146, -0.3124], [0.1525, 0.2938, -0.1224], [0.0997, 0.2528, 0.0458], [0.2246, 0.1603, -0.0316], [0.021, 0.081, 0.1999], [-0.2261, 0.1522, 0.0373], [-0.1793, 0.2135, 0.1941], [-0.231, -0.0838, 0.1253], [-0.1852, -0.0208, 0.2913]],
 "relaxed_positions": [[0.0503, -0.3619, 0.0401], [0.0179, -0.235, 0.0686], [0.0331, -0.1266, -0.027], [0.0036, 0.0029, -0.0048], [0.0313, 0.1113, -0.1065], [0.0781, 0.0605, -0.242], [0.1325, 0.2113, -0.0498], [-0.0521, 0.0499, 0.1258], [-0.1779, 0.1327, 0.1284], [-0.1789, -0.0075, 0.1824], [0.0889, -0.3891, -0.0572], [0.0391, -0.4407, 0.1132], [-0.0197, -0.2109, 0.1672], [0.0738, -0.1555, -0.1232], [-0.0626, 0.1656, -0.1216], [0.1753, 0.0113, -0.234], [0.0075, -0.0102, -0.2854], [0.0892, 0.1441, -0.311], [0.1497, 0.2924, -0.1206], [0.0977, 0.2548, 0.0437], [0.2278, 0.1616, -0.0311], [0.0223, 0.0785, 0.1993], [-0.2283, 0.1493, 0.0344], [-0.1836, 0.2147, 0.1982], [-0.2293, -0.0828, 0.1235], [-0.1855, -0.021, 0.2893]],
 "forces": [[1331.0, -516.0, -2155.0], [-484.0, 1948.0, -724.0], [-589.0, -1045.0, 2126.0], [423.0, -1292.0, 829.0], [-381.0, 2892.0, -550.0], [1355.0, -1006.0, -307.0], [-1710.0, 594.0, 925.0], [445.0, 103.0, -991.0], [194.0, -1679.0, -2123.0], [-1806.0, -661.0, 2637.0], [-746.0, 210.0, 1453.0], [-110.0, -859.0, 447.0], [146.0, 334.0, -196.0], [176.0, 92.0, -609.0], [503.0, -379.0, 161.0], [-889.0, 477.0, -79.0], [-266.0, -281.0, -204.0], [-19.0, 127.0, 115.0], [-111.0, -299.0, 129.0], [242.0, -254.0, -1036.0], [1274.0, -571.0, 76.0], [392.0, -56.0, 87.0], [-79.0, -55.0, -186.0], [-141.0, 1742.0, 1843.0], [443.0, 353.0, -112.0], [408.0, 80.0, -1555.0]],
 "work": [[2.2], [2.9], [4.6], [2.8], [5.8], [2.3], [3.4], [-0.3], [3.7], [10.0], [4.1], [1.5], [1.7], [0.5], [0.3], [0.4], [0.2], [-0.1], [0.5], [0.6], [1.7], [0.3], [0.4], [5.1], [0.7], [1.5]]}

Sum of the work: 57.1 kJ/mol. Energy above the relaxed shape: 57.5 kJ/mol

COC(=O)c1ncccc1C=O:

{"atoms": ["C", "O", "C", "O", "C", "N", "C", "C", "C", "C", "C", "O", "H", "H", "H", "H", "H", "H", "H"],
 "positions": [[0.3096, -0.1268, -0.1143], [0.1689, -0.0806, -0.1182], [0.1282, -0.0287, -0.0084], [0.1967, -0.0096, 0.0942], [-0.0145, 0.0149, -0.0192], [-0.051, 0.0649, -0.1386], [-0.1757, 0.1107, -0.148], [-0.2636, 0.1195, -0.0454], [-0.2248, 0.0718, 0.0751], [-0.1004, 0.024, 0.0946], [-0.0594, -0.0348, 0.2304], [-0.133, -0.0156, 0.3269], [0.3754, -0.0389, -0.0957], [0.325, -0.1994, -0.0292], [0.3288, -0.1674, -0.2108], [-0.2039, 0.1491, -0.2474], [-0.3653, 0.159, -0.0597], [-0.2944, 0.0748, 0.1659], [0.0366, -0.091, 0.2356]],
 "relaxed_positions": [[0.3092, -0.1254, -0.1129], [0.1723, -0.0832, -0.1173], [0.1295, -0.0254, -0.0056], [0.1967, -0.0111, 0.0938], [-0.0129, 0.0209, -0.0164], [-0.0505, 0.0653, -0.1367], [-0.1739, 0.1138, -0.1486], [-0.265, 0.1194, -0.0435], [-0.2257, 0.0717, 0.0801], [-0.0966, 0.0213, 0.0957], [-0.0586, -0.0334, 0.2293], [-0.1284, -0.0162, 0.3267], [0.3742, -0.0399, -0.0955], [0.3238, -0.1981, -0.0335], [0.3289, -0.1695, -0.2099], [-0.2011, 0.1496, -0.2471], [-0.364, 0.1594, -0.0594], [-0.2916, 0.0718, 0.1656], [0.034, -0.0912, 0.2353]],
 "forces": [[-121.0, 803.0, 1520.0], [1974.0, -1414.0, -1196.0], [348.0, 1335.0, 3026.0], [-1204.0, -577.0, -1911.0], [-721.0, 1154.0, 416.0], [204.0, -843.0, 499.0], [604.0, 805.0, -2179.0], [-1991.0, 438.0, -206.0], [-2331.0, 386.0, 3135.0], [2901.0, -1902.0, 95.0], [-1180.0, 843.0, 224.0], [1124.0, -486.0, -948.0], [-541.0, -621.0, -127.0], [-324.0, 695.0, -1057.0], [-12.0, -392.0, -462.0], [186.0, -245.0, 511.0], [650.0, -190.0, -25.0], [1035.0, -59.0, -1379.0], [-599.0, 274.0, 61.0]],
 "work": [[1.7], [4.7], [6.7], [0.8], [3.5], [0.4], [2.4], [1.2], [8.9], [8.1], [0.0], [2.8], [0.6], [2.9], [0.2], [0.3], [0.4], [1.7], [0.7]]}

Sum of the work: 47.9 kJ/mol. Energy above the relaxed shape: 48.1 kJ/mol